Reaction thermochemistry, computed (isolated molecules, 298.15 K, machine-learned potential, ±2 kJ/mol)

{"reaction": "CSc1nnc(F)[nH]1 + OO ⇌ CS(=O)c1nnc(F)[nH]1 + O", "heat_of_reaction_kj_per_mol": -200, "gibbs_energy_of_reaction_kj_per_mol": -193, "log10_k": 33.9}
{"reaction": "CSc1nnc(F)[nH]1 + ClCl ⇌ Fc1nnc(SCCl)[nH]1 + Cl", "heat_of_reaction_kj_per_mol": -106, "gibbs_energy_of_reaction_kj_per_mol": -103, "log10_k": 18.0}
{"reaction": "CSc1nnc[nH]1 + O[N+](=O)[O-] ⇌ CSc1nnc([N+](=O)[O-])[nH]1 + O", "heat_of_reaction_kj_per_mol": -96, "gibbs_energy_of_reaction_kj_per_mol": -90, "log10_k": 15.7}
{"reaction": "CSc1nnc[nH]1 + OO ⇌ CS(=O)c1nnc[nH]1 + O", "heat_of_reaction_kj_per_mol": -203, "gibbs_energy_of_reaction_kj_per_mol": -196, "log10_k": 34.4}
{"reaction": "CSc1nnc[nH]1 + ClCl ⇌ ClCSc1nnc[nH]1 + Cl", "heat_of_reaction_kj_per_mol": -105, "gibbs_energy_of_reaction_kj_per_mol": -103, "log10_k": 18.0}
{"reaction": "CSc1nnc[nH]1 + ClCl ⇌ CSc1nnc(Cl)[nH]1 + Cl", "heat_of_reaction_kj_per_mol": -109, "gibbs_energy_of_reaction_kj_per_mol": -106, "log10_k": 18.6}